## Geometry, computed (isolated molecules, Å, at the energy minimum)

32
C10H16F3NO2
C 0.52 -2.46 0.41
C -0.32 0.25 -0.74
C 0.73 -1.15 1.18
H -2.34 -0.33 -0.78
C -0.30 2.36 1.53
N 0.44 1.23 1.38
O -1.48 2.40 1.23
H 1.16 -2.48 -0.46
H 1.78 -0.87 1.08
H 0.35 4.37 1.41
F 1.68 2.07 -1.55
F 2.52 0.51 -2.77
C -1.44 -0.58 -1.35
H -0.07 3.84 3.03
C 1.40 0.93 -2.20
H -0.44 -2.33 -2.09
H -1.14 -0.07 1.18
O 0.95 -0.03 -1.39
H -1.61 -0.21 -2.36
H -1.02 -3.83 -0.18
C -0.91 -2.75 -0.05
F 0.54 1.26 -3.17
C -1.24 -2.09 -1.39
C 0.43 3.55 2.11
H 1.48 3.35 2.32
C -0.13 0.04 0.77
H -0.57 1.30 -0.88
H -2.15 -2.52 -1.80
H 0.55 -1.31 2.24
H 0.86 -3.27 1.06
H -1.64 -2.45 0.71
H 1.43 1.26 1.54
SMILES: CC(=O)N[C@@H]1CCCCC[C@@H]1OC(F)(F)F

20
C7H10BNS
B -0.71 2.99 -0.71
H 1.80 1.05 0.84
H -1.35 -2.43 -0.66
H 0.94 -3.39 1.95
H -0.25 -3.90 0.91
H -1.51 1.47 0.91
C 1.07 -0.93 1.17
H 1.29 2.34 -1.22
S -1.83 2.74 0.63
H -1.26 -0.27 -1.83
C 0.28 0.56 -0.59
H 0.08 1.79 -2.33
C 0.19 -1.93 0.75
C 1.11 0.29 0.50
C -0.60 -0.45 -0.99
C -0.65 -1.67 -0.33
C 0.29 1.90 -1.26
H 1.72 -1.11 2.01
H -0.74 4.07 -1.21
N 0.10 -3.13 1.46
SMILES: Nc1ccc(CBS)cc1